## Computed geometry (isolated molecules, Å, at the energy minimum)

23
C8H14O
C -0.410 1.843 0.673
C 0.271 -1.866 0.404
H 1.158 -1.800 -0.239
H -2.238 0.075 -0.249
H 2.425 1.072 1.446
H -1.844 -1.681 -2.080
H -0.151 -1.160 -2.075
H 2.514 0.121 -0.038
C -0.350 1.053 -0.612
H 0.371 -2.755 1.024
O -0.877 -2.104 -0.388
H 0.032 2.829 0.693
C -1.068 -1.217 -1.473
C 0.508 0.657 0.558
H 2.170 1.847 -0.120
H -2.017 0.661 -1.885
H -1.303 1.730 1.273
H 0.187 1.526 -1.426
H -0.855 -0.591 1.683
C 1.987 0.939 0.455
C -1.502 0.182 -1.048
H 0.831 -0.736 2.141
C 0.160 -0.625 1.284
SMILES: C[C@]12CCOCC[C@H]1C2

35
C17H17N
C -1.540 -0.035 2.622
C 2.040 -0.963 -0.372
H -0.786 -0.260 -1.798
N -0.302 -0.420 -0.932
C 1.715 -2.197 0.006
C -1.801 -0.194 5.034
H 1.642 -1.579 -3.023
H 2.142 -0.943 -5.362
H -3.789 0.084 5.803
H -3.358 0.434 1.563
C 1.682 -0.536 -3.308
C 1.452 0.444 -2.343
H -2.146 -0.435 -0.005
C -1.090 -0.305 0.197
H 1.343 2.550 -1.961
H 2.463 -2.872 0.396
H 3.065 -0.618 -0.293
C 1.522 1.787 -2.707
H 1.138 0.951 -0.304
C -3.164 0.051 4.922
C -1.001 -0.234 3.898
H -1.357 -0.355 6.006
C 1.816 2.148 -4.018
H 0.694 -2.545 -0.058
H 0.059 -0.433 3.994
H -4.770 0.475 3.561
C 2.036 1.167 -4.977
H 2.262 1.446 -5.996
C -0.658 -0.110 1.455
C 1.074 0.051 -0.931
C -3.714 0.266 3.661
H 1.871 3.193 -4.289
H 0.405 -0.063 1.653
C -2.913 0.232 2.528
C 1.968 -0.177 -4.620
SMILES: C=C[C@H](N/C=C/c1ccccc1)c1ccccc1

39
C13H16F3N5OS
F -1.350 5.560 3.561
H -0.825 -1.562 -5.003
C 0.272 -0.049 -0.043
C 0.021 -1.020 -1.157
N 0.631 -0.394 1.131
C 0.239 2.546 3.062
H -3.344 -1.449 -0.959
C 1.741 0.446 3.106
H 2.063 -1.062 -1.856
H -0.659 0.013 -4.248
H -1.665 -2.523 -2.870
H 2.230 -1.432 2.582
N 0.010 1.689 2.061
C 0.774 0.626 2.075
C 0.033 -2.464 -0.659
N 1.869 1.337 4.070
H 3.042 -0.823 3.956
H 0.775 -2.596 0.125
S -1.623 -2.822 0.010
H -1.546 0.328 -1.814
C -0.614 -1.063 -4.057
C -1.409 -0.750 -1.681
H 0.853 -2.515 -3.462
C 1.088 -0.751 -2.237
N 1.090 2.434 4.044
C -2.341 -1.256 -0.585
C 0.781 -1.430 -3.567
N 2.580 -0.633 3.082
H 0.134 1.008 -0.291
H 0.245 -3.152 -1.474
F -0.748 4.234 5.135
O -0.575 3.646 2.985
C -1.662 -1.440 -3.019
C -0.464 4.641 3.909
H -2.403 -0.548 0.242
F 0.736 5.201 3.913
H -2.661 -1.168 -3.366
H 1.535 -1.136 -4.298
H 1.145 0.330 -2.403
SMILES: Nc1nnc(OC(F)(F)F)nc1/N=C/[C@]12CCCC[C@H]1CSC2